Bond lengths and angles, computed (isolated molecules, atoms numbered as in the SMILES, hydrogens last)

**C=C[C@@H](O/C=C\C1CC1)C1CC1**

bond	length (Å)
C1=C2	1.331
C2-C3	1.502
C3-O4	1.421
O4-C5	1.365
C5=C6	1.334
C6-C7	1.471
C7-C8	1.509
C8-C9	1.499
C3-C10	1.501
C10-C11	1.502
C11-C12	1.504
C9-C7	1.508
C12-C10	1.497
C1-H13	1.081
C1-H14	1.080
C2-H15	1.084
C3-H16	1.099
C5-H17	1.083
C6-H18	1.082
C7-H19	1.080
C8-H20	1.079
C8-H21	1.080
C9-H22	1.079
C9-H23	1.080
C10-H24	1.081
C11-H25	1.079
C11-H26	1.080
C12-H27	1.079
C12-H28	1.080

angle	value (degrees)
C1-C2-C3	124.9
C2-C3-O4	112.4
C2-C3-C10	111.1
O4-C3-C10	107.5
C3-O4-C5	114.9
O4-C5-C6	121.6
C5-C6-C7	124.4
C6-C7-C8	119.2
C6-C7-C9	119.1
C8-C7-C9	59.6
C7-C8-C9	60.2
C8-C9-C7	60.3
C3-C10-C11	118.4
C3-C10-C12	118.9

**C=C[C@@H](O/C=C/C1CC1)[Si](C)(C)C**

bond	length (Å)
C1=C2	1.334
C2-C3	1.495
C3-O4	1.433
O4-C5	1.362
C5=C6	1.335
C6-C7	1.475
C7-C8	1.507
C8-C9	1.502
C3-Si10	1.906
Si10-C11	1.864
Si10-C12	1.866
Si10-C13	1.864
C9-C7	1.507
C1-H14	1.083
C1-H15	1.080
C2-H16	1.085
C3-H17	1.098
C5-H18	1.082
C6-H19	1.082
C7-H20	1.082
C8-H21	1.080
C8-H22	1.079
C9-H23	1.080
C9-H24	1.079
C11-H25	1.090
C11-H26	1.091
C11-H27	1.091
C12-H28	1.090
C12-H29	1.091
C12-H30	1.091
C13-H31	1.091
C13-H32	1.091
C13-H33	1.090

angle	value (degrees)
C1-C2-C3	124.7
C2-C3-O4	112.0
C2-C3-Si10	111.8
O4-C3-Si10	105.1
C3-O4-C5	117.0
O4-C5-C6	128.1
C5-C6-C7	121.8
C6-C7-C8	119.3
C6-C7-C9	119.3
C8-C7-C9	59.8
C7-C8-C9	60.1
C8-C9-C7	60.1
C3-Si10-C11	108.5
C3-Si10-C12	108.0

**C=C[C@@H](O/C=C\C1CC1)[Si](C)(C)C**

bond	length (Å)
C1=C2	1.333
C2-C3	1.494
C3-O4	1.430
O4-C5	1.367
C5=C6	1.333
C6-C7	1.472
C7-C8	1.508
C8-C9	1.499
C3-Si10	1.906
Si10-C11	1.862
Si10-C12	1.864
Si10-C13	1.868
C9-C7	1.510
C1-H14	1.080
C1-H15	1.081
C2-H16	1.085
C3-H17	1.100
C5-H18	1.083
C6-H19	1.082
C7-H20	1.080
C8-H21	1.079
C8-H22	1.080
C9-H23	1.079
C9-H24	1.080
C11-H25	1.090
C11-H26	1.090
C11-H27	1.091
C12-H28	1.091
C12-H29	1.090
C12-H30	1.091
C13-H31	1.091
C13-H32	1.091
C13-H33	1.091

angle	value (degrees)
C1-C2-C3	125.0
C2-C3-O4	112.7
C2-C3-Si10	112.2
O4-C3-Si10	105.2
C3-O4-C5	114.9
O4-C5-C6	121.7
C5-C6-C7	124.7
C6-C7-C8	119.2
C6-C7-C9	118.9
C8-C7-C9	59.6
C7-C8-C9	60.3
C8-C9-C7	60.2
C3-Si10-C11	107.8
C3-Si10-C12	107.9

**C=C[C@@H](O/C=C/C1CC1)c1ccc(Cl)cc1**

bond	length (Å)
C1=C2	1.331
C2-C3	1.504
C3-O4	1.424
O4-C5	1.364
C5=C6	1.335
C6-C7	1.475
C7-C8	1.507
C8-C9	1.501
C3-C10	1.509
C10:C11	1.391
C11:C12	1.390
C12:C13	1.388
C13-Cl14	1.732
C13:C15	1.389
C15:C16	1.389
C9-C7	1.507
C16:C10	1.392
C1-H17	1.081
C1-H18	1.080
C2-H19	1.083
C3-H20	1.098
C5-H21	1.082
C6-H22	1.083
C7-H23	1.082
C8-H24	1.080
C8-H25	1.079
C9-H26	1.079
C9-H27	1.080
C11-H28	1.083
C12-H29	1.080
C15-H30	1.080
C16-H31	1.081

angle	value (degrees)
C1-C2-C3	125.5
C2-C3-O4	105.3
C2-C3-C10	113.5
O4-C3-C10	112.4
C3-O4-C5	117.0
O4-C5-C6	128.3
C5-C6-C7	121.9
C6-C7-C8	119.1
C6-C7-C9	119.3
C8-C7-C9	59.7
C7-C8-C9	60.1
C8-C9-C7	60.1
C3-C10-C11	120.0
C3-C10-C16	120.7

**C=C[C@@H](O/C=C\C1CCC1)c1ccc(Cl)cc1**

bond	length (Å)
C1=C2	1.330
C2-C3	1.500
C3-O4	1.417
O4-C5	1.367
C5=C6	1.333
C6-C7	1.484
C7-C8	1.550
C8-C9	1.543
C9-C10	1.543
C3-C11	1.515
C11:C12	1.394
C12:C13	1.388
C13:C14	1.390
C14-Cl15	1.732
C14:C16	1.387
C16:C17	1.392
C10-C7	1.551
C17:C11	1.390
C1-H18	1.080
C1-H19	1.080
C2-H20	1.083
C3-H21	1.098
C5-H22	1.084
C6-H23	1.083
C7-H24	1.090
C8-H25	1.091
C8-H26	1.088
C9-H27	1.089
C9-H28	1.087
C10-H29	1.090
C10-H30	1.088
C12-H31	1.082
C13-H32	1.080
C16-H33	1.080
C17-H34	1.083

angle	value (degrees)
C1-C2-C3	124.7
C2-C3-O4	108.4
C2-C3-C11	110.6
O4-C3-C11	111.7
C3-O4-C5	114.3
O4-C5-C6	121.8
C5-C6-C7	125.3
C6-C7-C8	118.8
C6-C7-C10	118.8
C8-C7-C10	87.4
C7-C8-C9	88.4
C8-C9-C10	87.9
C9-C10-C7	88.4
C3-C11-C12	120.0

**C=C[C@@H](O/C=C/C1CCC1)c1ccc(N)cc1**

bond	length (Å)
C1=C2	1.330
C2-C3	1.504
C3-O4	1.429
O4-C5	1.359
C5=C6	1.336
C6-C7	1.486
C7-C8	1.551
C8-C9	1.543
C9-C10	1.543
C3-C11	1.506
C11:C12	1.391
C12:C13	1.389
C13:C14	1.395
C14-N15	1.397
C14:C16	1.397
C16:C17	1.387
C10-C7	1.550
C17:C11	1.392
C1-H18	1.080
C1-H19	1.081
C2-H20	1.084
C3-H21	1.098
C5-H22	1.082
C6-H23	1.083
C7-H24	1.092
C8-H25	1.088
C8-H26	1.091
C9-H27	1.089
C9-H28	1.087
C10-H29	1.088
C10-H30	1.091
C12-H31	1.083
C13-H32	1.083
N15-H33	1.006
N15-H34	1.006
C16-H35	1.083
C17-H36	1.081

angle	value (degrees)
C1-C2-C3	125.2
C2-C3-O4	105.1
C2-C3-C11	114.0
O4-C3-C11	112.5
C3-O4-C5	117.1
O4-C5-C6	128.7
C5-C6-C7	122.0
C6-C7-C8	118.7
C6-C7-C10	119.3
C8-C7-C10	87.4
C7-C8-C9	88.5
C8-C9-C10	87.9
C9-C10-C7	88.5
C3-C11-C12	120.5